Proton affinities (calculated, isolated molecules, 298.15 K, ±0.5 kcal/mol)

**C=CCCCS(C)=O**

| ion formed | atom | proton affinity (kcal/mol) |
| --- | --- | --- |
| C=CCCCS(C)=[OH+] | O | 215.6 |

**C#CCSSCF**

| ion formed | atom | proton affinity (kcal/mol) |
| --- | --- | --- |
| C#CCS[SH+]CF | S | 186.2 |
| C#CC[SH+]SCF | S | 185.9 |

**NCNC(=O)C(N)Cl**

| ion formed | atom | proton affinity (kcal/mol) |
| --- | --- | --- |
| NC(Cl)C(=O)NC[NH3+] | N | 217.4 |
| NCNC(=[OH+])C(N)Cl | O | 216.5 |
| NCNC(=O)C([NH3+])Cl | N | 211.5 |

**COC1CC(S)CO1**

| ion formed | atom | proton affinity (kcal/mol) |
| --- | --- | --- |
| C[OH+]C1CC(S)CO1 | O | 204.4 |

**CC1C(=O)NC(=O)C1S**

| ion formed | atom | proton affinity (kcal/mol) |
| --- | --- | --- |
| CC1C(=O)NC(=[OH+])C1S | O | 197.7 |
| CC1C(=[OH+])NC(=O)C1S | O | 195.1 |
| CC1C(=O)NC(=O)C1[SH2+] | S | 182.9 |

**NCN1C=CNC=C1**

| ion formed | atom | proton affinity (kcal/mol) |
| --- | --- | --- |
| NC[NH+]1C=CNC=C1 | N | 230.4 |
| [NH3+]CN1C=CNC=C1 | N | 225.8 |
| NCN1C=C[NH2+]C=C1 | N | 222.3 |

**N#Cc1ncccc1N**

| ion formed | atom | proton affinity (kcal/mol) |
| --- | --- | --- |
| N#Cc1[nH+]cccc1N | N | 215.4 |
| N#Cc1ncccc1[NH3+] | N | 195.1 |
| [NH+]#Cc1ncccc1N | N | 195.0 |